Effects of one substituent, calculated (isolated molecules, 298.15 K, ±0.5 kcal/mol)

**Bond dissociation enthalpy**

substituent,molecule,product,bond dissociation enthalpy (kcal/mol)
dimethylamino,CN(C)C(CN)NC(=O)c1ccccc1,CN(C)C(CN)[N]C(=O)c1ccccc1 + [H],106.1
phenyl,NCC(NC(=O)c1ccccc1)c1ccccc1,NCC([N]C(=O)c1ccccc1)c1ccccc1 + [H],106.1
acetamido,CC(=O)NC(CN)NC(=O)c1ccccc1,CC(=O)NC(CN)[N]C(=O)c1ccccc1 + [H],107.3
ethynyl,C#CC(CN)NC(=O)c1ccccc1,C#CC(CN)[N]C(=O)c1ccccc1 + [H],107.3
hydroxymethyl,NCC(CO)NC(=O)c1ccccc1,NCC(CO)[N]C(=O)c1ccccc1 + [H],107.6
mercapto,NCC(S)NC(=O)c1ccccc1,NCC(S)[N]C(=O)c1ccccc1 + [H],107.7
isopropyl,CC(C)C(CN)NC(=O)c1ccccc1,CC(C)C(CN)[N]C(=O)c1ccccc1 + [H],107.9
aminomethyl,NCC(CN)NC(=O)c1ccccc1,NCC(CN)[N]C(=O)c1ccccc1 + [H],108.0
formyl,NCC(C=O)NC(=O)c1ccccc1,NCC(C=O)[N]C(=O)c1ccccc1 + [H],108.6
cyano,N#CC(CN)NC(=O)c1ccccc1,N#CC(CN)[N]C(=O)c1ccccc1 + [H],108.7
methoxy,COC(CN)NC(=O)c1ccccc1,COC(CN)[N]C(=O)c1ccccc1 + [H],108.9
methoxycarbonyl,COC(=O)C(CN)NC(=O)c1ccccc1,COC(=O)C(CN)[N]C(=O)c1ccccc1 + [H],109.0
acetyl,CC(=O)C(CN)NC(=O)c1ccccc1,CC(=O)C(CN)[N]C(=O)c1ccccc1 + [H],109.2
fluoro,NCC(F)NC(=O)c1ccccc1,NCC(F)[N]C(=O)c1ccccc1 + [H],109.9
hydroxy,NCC(O)NC(=O)c1ccccc1,NCC(O)[N]C(=O)c1ccccc1 + [H],109.9
acetoxy,CC(=O)OC(CN)NC(=O)c1ccccc1,CC(=O)OC(CN)[N]C(=O)c1ccccc1 + [H],110.3
carbamoyl,NCC(NC(=O)c1ccccc1)C(N)=O,NCC([N]C(=O)c1ccccc1)C(N)=O + [H],110.3
nitro,NCC(NC(=O)c1ccccc1)[N+](=O)[O-],NCC([N]C(=O)c1ccccc1)[N+](=O)[O-] + [H],110.9
methylsulfonyl,CS(=O)(=O)C(CN)NC(=O)c1ccccc1,CS(=O)(=O)C(CN)[N]C(=O)c1ccccc1 + [H],111.0
carboxy,NCC(NC(=O)c1ccccc1)C(=O)O,NCC([N]C(=O)c1ccccc1)C(=O)O + [H],112.7

substituent,molecule,product,bond dissociation enthalpy (kcal/mol)
vinyl,C=CC(C)CCC(N)=O,C=C[C](C)CCC(N)=O + [H],84.4
formyl,CC(C=O)CCC(N)=O,C[C](C=O)CCC(N)=O + [H],86.3
cyano,CC(C#N)CCC(N)=O,C[C](C#N)CCC(N)=O + [H],90.1
azidocarbonyl,CC(CCC(N)=O)C(=O)N=[N+]=[N-],C[C](CCC(N)=O)C(=O)N=[N+]=[N-] + [H],90.5
carboxy,CC(CCC(N)=O)C(=O)O,C[C](CCC(N)=O)C(=O)O + [H],90.7
hydroxy,CC(O)CCC(N)=O,C[C](O)CCC(N)=O + [H],92.0
methylthio,CSC(C)CCC(N)=O,CS[C](C)CCC(N)=O + [H],92.2
nitro,CC(CCC(N)=O)[N+](=O)[O-],C[C](CCC(N)=O)[N+](=O)[O-] + [H],93.4
aminomethyl,CC(CN)CCC(N)=O,C[C](CN)CCC(N)=O + [H],95.1
benzyl,CC(CCC(N)=O)Cc1ccccc1,C[C](CCC(N)=O)Cc1ccccc1 + [H],95.7
dimethoxyphosphoryl,COP(=O)(OC)C(C)CCC(N)=O,COP(=O)(OC)[C](C)CCC(N)=O + [H],95.8
cyclopropyl,CC(CCC(N)=O)C1CC1,C[C](CCC(N)=O)C1CC1 + [H],96.2
isopropyl,CC(C)C(C)CCC(N)=O,C[C](CCC(N)=O)C(C)C + [H],96.5
tert-butyl,CC(CCC(N)=O)C(C)(C)C,C[C](CCC(N)=O)C(C)(C)C + [H],96.6
ethyl,CCC(C)CCC(N)=O,CC[C](C)CCC(N)=O + [H],96.7
methyl,CC(C)CCC(N)=O,C[C](C)CCC(N)=O + [H],97.1
chloro,CC(Cl)CCC(N)=O,C[C](Cl)CCC(N)=O + [H],97.2
trifluoromethyl,CC(CCC(N)=O)C(F)(F)F,C[C](CCC(N)=O)C(F)(F)F + [H],98.4
H,CCCCC(N)=O,C[CH]CCC(N)=O + [H],99.1
methylsulfonyloxy,CC(CCC(N)=O)OS(C)(=O)=O,C[C](CCC(N)=O)OS(C)(=O)=O + [H],99.6

**Proton affinity**

substituent,molecule,product,proton affinity (kcal/mol)
cyano,N#CCC(=O)CS,N#CCC(=[OH+])CS,184.9
trifluoromethyl,O=C(CS)CC(F)(F)F,[OH+]=C(CS)CC(F)(F)F,188.9
nitro,O=C(CS)C[N+](=O)[O-],O=[N+]([O-])CC(=[OH+])CS,190.4
fluoro,O=C(CF)CS,[OH+]=C(CF)CS,190.5
chloro,O=C(CS)CCl,[OH+]=C(CS)CCl,192.7
bromo,O=C(CS)CBr,[OH+]=C(CS)CBr,193.0
H,CC(=O)CS,CC(=[OH+])CS,194.9
hydroxy,O=C(CO)CS,OCC(=[OH+])CS,196.2
ethynyl,C#CCC(=O)CS,C#CCC(=[OH+])CS,197.3
methyl,CCC(=O)CS,CCC(=[OH+])CS,197.5
ethyl,CCCC(=O)CS,CCCC(=[OH+])CS,197.6
amino,NCC(=O)CS,NCC(=[OH+])CS,198.4
vinyl,C=CCC(=O)CS,C=CCC(=[OH+])CS,201.0
formyl,O=CCC(=O)CS,O=CCC(=[OH+])CS,201.3
methoxy,COCC(=O)CS,COCC(=[OH+])CS,202.0
acetoxy,CC(=O)OCC(=O)CS,CC(=O)OCC(=[OH+])CS,202.5
carboxy,O=C(O)CC(=O)CS,O=C(O)CC(=[OH+])CS,202.9
cyclopropyl,O=C(CS)CC1CC1,[OH+]=C(CS)CC1CC1,203.1
methylthio,CSCC(=O)CS,CSCC(=[OH+])CS,203.2
tert-butyl,CC(C)(C)CC(=O)CS,CC(C)(C)CC(=[OH+])CS,203.5